Isomers, computed (gas phase, 298.15 K):

**C13H16F3N (±1.1 kJ/mol)**

isomer: enthalpy above the lowest of these (kJ/mol)
CC(C)(C)[C@H]1N[C@H]1c1ccc(C(F)(F)F)cc1: 7
CC(C)(C)[C@H]1N[C@@H]1c1ccc(C(F)(F)F)cc1: 0

**C11H18N5O2PS (±1.3 kJ/mol)**

CP(C)c1cnnc([C@H](O)[C@H]2NCC[C@@H](/C=N/O)S2)n1: 10
CP(C)c1cnnc([C@H](O)[C@H]2NCC[C@H](/C=N\O)S2)n1: 6
CP(C)c1cnnc([C@H](O)[C@H]2NCC[C@@H](/C=N\O)S2)n1: 4
CP(C)c1cnnc([C@H](O)[C@H]2NCC[C@H](/C=N/O)S2)n1: 0

**C14H17Cl2N3O3S (±1.4 kJ/mol)**

COC(=O)[C@H]1[C@@H]2NCCCC[C@]21SCOc1nc(Cl)cc(Cl)n1: 62
COC(=O)[C@H]1[C@@H]2NCCCC[C@@]21SCOc1nc(Cl)cc(Cl)n1: 3
COC(=O)[C@H]1[C@H]2NCCCC[C@@]12SCOc1nc(Cl)cc(Cl)n1: 0

**C12H18N2 (±3 kJ/mol)**

NN1CCC(Cc2ccccc2)CC1: 61
CN1CCN(Cc2ccccc2)CC1: 45
CCN1CCN(c2ccccc2)CC1: 40
NC1CCN(Cc2ccccc2)CC1: 0

**C12H12ClF3N2O5 (±1.4 kJ/mol)**

CCOCc1c(Cl)nc(C(C)=O)c(OC(F)(F)F)c1O/C=N/O: 3
CCOCc1c(Cl)nc(C(C)=O)c(OC(F)(F)F)c1O/C=N\O: 0

**C3H5BN4O6S (±1 kJ/mol)**

O=[N+]([O-])[C@H](Oc1nnon1)[C@H](S)B(O)O: 15
O=[N+]([O-])[C@H](Oc1nnon1)[C@@H](S)B(O)O: 0

**C9H14O3S (±1 kJ/mol)**

COC(=O)[C@H]1C[C@@H](SC)CCC1=O: 4
COC(=O)[C@H]1C[C@H](SC)CCC1=O: 0

**C10H17N (±0.9 kJ/mol)**

CCC[C@H]1CCC[C@@H](C#N)C1: 0
CCC[C@H]1CCC[C@H](C#N)C1: 0